Calculated conformers (isolated molecules, atoms numbered as in the SMILES, hydrogens last, ±0.1 kcal/mol)

**CC[C@@H]1c2c(nnc3cnnnc23)CC[C@@H]1S(C)(=O)=O**

conformer  shape                                    ΔE (kcal/mol)
1          C1-C2-C3-C4 -64°; C15-C16-S17-C18 79°    0.00
2          C1-C2-C3-C4 -65°; C15-C16-S17-C18 -173°  0.01
3          C1-C2-C3-C4 -132°; C15-C16-S17-C18 175°  0.54
4          C1-C2-C3-C4 -55°; C15-C16-S17-C18 -41°   1.36
5          C1-C2-C3-C4 -163°; C15-C16-S17-C18 150°  3.14

**CC[C@@H]1c2c(nnc3cnnnc23)CC[C@H]1S(C)(=O)=O**

conformer  shape                                     ΔE (kcal/mol)
1          C1-C2-C3-C4 -166°; C15-C16-S17-C18 -161°  0.00
2          C1-C2-C3-C4 -167°; C15-C16-S17-C18 -53°   1.27
3          C1-C2-C3-C4 -63°; C15-C16-S17-C18 -167°   1.33
4          C1-C2-C3-C4 56°; C15-C16-S17-C18 61°      2.16
5          C1-C2-C3-C4 55°; C15-C16-S17-C18 -61°     2.26

**CC[C@@H]1c2ccccc2[C@@H]1CNc1nc2n[nH]nc2nc1NC**

conformer  shape                                                                                                  ΔE (kcal/mol)
1          C1-C2-C3-C4 -73°; C9-C10-C11-N12 63°; C10-C11-N12-C13 72°; C11-N12-C13-N14 12°; N20-C21-N22-C23 7°     0.00
2          C1-C2-C3-C4 -177°; C9-C10-C11-N12 -37°; C10-C11-N12-C13 -179°; C11-N12-C13-N14 7°; N20-C21-N22-C23 7°  0.32
3          C1-C2-C3-C4 -72°; C9-C10-C11-N12 74°; C10-C11-N12-C13 83°; C11-N12-C13-N14 -7°; N20-C21-N22-C23 -7°    0.69
4          C1-C2-C3-C4 -74°; C9-C10-C11-N12 71°; C10-C11-N12-C13 179°; C11-N12-C13-N14 -8°; N20-C21-N22-C23 -8°   0.72
5          C1-C2-C3-C4 -72°; C9-C10-C11-N12 -175°; C10-C11-N12-C13 -83°; C11-N12-C13-N14 6°; N20-C21-N22-C23 8°   0.78

**CC[C@@H]1c2ccccc2[C@H]1CNc1nc2n[nH]nc2nc1NC**

conformer  shape                                                                                                  ΔE (kcal/mol)
1          C1-C2-C3-C4 169°; C9-C10-C11-N12 -68°; C10-C11-N12-C13 -72°; C11-N12-C13-N14 -9°; N20-C21-N22-C23 -7°  0.00
2          C1-C2-C3-C4 -71°; C9-C10-C11-N12 169°; C10-C11-N12-C13 74°; C11-N12-C13-N14 10°; N20-C21-N22-C23 7°    0.82
3          C1-C2-C3-C4 170°; C9-C10-C11-N12 -69°; C10-C11-N12-C13 -180°; C11-N12-C13-N14 8°; N20-C21-N22-C23 8°   1.18
4          C1-C2-C3-C4 44°; C9-C10-C11-N12 47°; C10-C11-N12-C13 99°; C11-N12-C13-N14 7°; N20-C21-N22-C23 7°       1.33
5          C1-C2-C3-C4 43°; C9-C10-C11-N12 -69°; C10-C11-N12-C13 -176°; C11-N12-C13-N14 7°; N20-C21-N22-C23 8°    1.96

**CC[C@@H]1c2cccnc2CC[C@H]1C**

conformer  shape              ΔE (kcal/mol)
1          C1-C2-C3-C4 -172°  0.00
2          C1-C2-C3-C4 -67°   0.20
3          C1-C2-C3-C4 -173°  1.53
4          C1-C2-C3-C4 66°    1.62

**CC[C@@H]1c2nc(Cc3cccnc3)sc2CC[C@@H]1CO**

conformer  shape                                                                                             ΔE (kcal/mol)
1          C1-C2-C3-C4 -62°; N5-C6-C7-C8 103°; C6-C7-C8-C9 -58°; C17-C18-C19-O20 66°; C18-C19-O20-H40 64°    0.00
2          C1-C2-C3-C4 -60°; N5-C6-C7-C8 -130°; C6-C7-C8-C9 67°; C17-C18-C19-O20 69°; C18-C19-O20-H40 -175°  0.09
3          C1-C2-C3-C4 -177°; N5-C6-C7-C8 86°; C6-C7-C8-C9 109°; C17-C18-C19-O20 51°; C18-C19-O20-H40 68°    0.21
4          C1-C2-C3-C4 -82°; N5-C6-C7-C8 80°; C6-C7-C8-C9 -58°; C17-C18-C19-O20 52°; C18-C19-O20-H40 67°     0.31
5          C1-C2-C3-C4 61°; N5-C6-C7-C8 93°; C6-C7-C8-C9 -54°; C17-C18-C19-O20 172°; C18-C19-O20-H40 67°     0.37